Isomers, computed (gas phase, 298.15 K, machine-learned potential, ±0.3 kcal/mol)

C10H13BBrN7O3S2:

isomer,enthalpy above the lowest of these (kcal/mol)
CO[C@@H]1Cc2nnncc2N(B(O)O)[C@](C)(Sc2nnsn2)[C@H]1Br,0.0
CO[C@@H]1Cc2nnncc2N(B(O)O)[C@](C)(Sc2nnsn2)[C@@H]1Br,2.3
CO[C@@H]1Cc2nnncc2N(B(O)O)[C@@](C)(Sc2nnsn2)[C@@H]1Br,2.6
CO[C@@H]1Cc2nnncc2N(B(O)O)[C@@](C)(Sc2nnsn2)[C@H]1Br,2.7

C5H10O3S:

isomer,enthalpy above the lowest of these (kcal/mol)
CC[C@@H]1O[C@H]1S(C)(=O)=O,0.0
CC[C@@H]1O[C@@H]1S(C)(=O)=O,2.4